## Heats of reaction, calculated (isolated molecules, 298.15 K, machine-learned potential, ±0.8 kcal/mol)

reaction: heat of reaction (kcal/mol)
ON=Cc1cc(B(O)O)ccc1O + O[N+](=O)[O-] → O=[N+]([O-])c1c(B(O)O)ccc(O)c1C=NO + O: -23.7
ON=Cc1cc(B(O)O)ccc1O + [H][H] → ONCc1cc(B(O)O)ccc1O: -12.0